Reaction enthalpies from bond strengths (calculated, gas phase, 298.15 K, bond dissociation enthalpies in kJ/mol, machine-learned potential, ±2 kJ/mol):

CON1CCOC(N)C1 + hydrogen ([H][H]) -> methane (C) + NC1CN(O)CCO1
Broken: C-O in CON1CCOC(N)C1 229, H-H in hydrogen ([H][H]) 435
Formed: C-H in methane (C) 438, O-H in NC1CN(O)CCO1 316
ΔH = 664 - 754 = -90 kJ/mol